## Electron affinities of radicals (computed, gas phase, 298.15 K, ±2 kJ/mol)

radical           anion              electron affinity (kJ/mol)
C#CCO[CH]C(=O)OC  C#CCO[CH-]C(=O)OC  148
[C]#CCOCC(C)C     [C-]#CCOCC(C)C     304
[C]#CCOCC(=O)OC   [C-]#CCOCC(=O)OC   316